Bond dissociation enthalpy by substituent (computed, gas phase, 298.15 K, ±2 kJ/mol):

substituent	molecule	product	bond dissociation enthalpy (kJ/mol)
vinyl	C=Cc1ccnc(O)n1	C=Cc1[c]cnc(O)n1 + [H]	484.5
4-pyridyl	Oc1nccc(-c2ccncc2)n1	Oc1nc[c]c(-c2ccncc2)n1 + [H]	480.5
H	Oc1ncccn1	Oc1nc[c]cn1 + [H]	485.5
cyano	N#Cc1ccnc(O)n1	N#Cc1[c]cnc(O)n1 + [H]	491.6
carbamoyl	NC(=O)c1ccnc(O)n1	NC(=O)c1[c]cnc(O)n1 + [H]	495.0

substituent	molecule	product	bond dissociation enthalpy (kJ/mol)
chloro	Cc1nccc(Cl)n1	Cc1n[c]cc(Cl)n1 + [H]	448.2
cyclopropyl	Cc1nccc(C2CC2)n1	Cc1n[c]cc(C2CC2)n1 + [H]	444.5
vinyl	C=Cc1ccnc(C)n1	C=Cc1c[c]nc(C)n1 + [H]	444.7
isopropyl	Cc1nccc(C(C)C)n1	Cc1n[c]cc(C(C)C)n1 + [H]	443.9
phenyl	Cc1nccc(-c2ccccc2)n1	Cc1n[c]cc(-c2ccccc2)n1 + [H]	445.4

substituent	molecule	product	bond dissociation enthalpy (kJ/mol)
formyl	CC(CC=O)CC(F)(F)F	[CH3] + O=CC[CH]CC(F)(F)F	368.9
trifluoromethyl	CC(CC(F)(F)F)CC(F)(F)F	[CH3] + FC(F)(F)C[CH]CC(F)(F)F	366.4
acetamido	CC(=O)NCC(C)CC(F)(F)F	CC(=O)NC[CH]CC(F)(F)F + [CH3]	371.5
bromo	CC(CBr)CC(F)(F)F	[CH3] + FC(F)(F)C[CH]CBr	361.1
chloro	CC(CCl)CC(F)(F)F	[CH3] + FC(F)(F)C[CH]CCl	368.8